## Electron affinities of radicals, computed (gas phase, 298.15 K, ±0.02 eV)

radical: anion, electron affinity (eV)
- C=CC=C(B([O])O)C(=O)C(=O)O: C=CC=C(B([O-])O)C(=O)C(=O)O, 3.774